Relaxed molecules: calculated positions (Å); atoms in the order of the SMILES, hydrogens last

atom,x (Å),y (Å),z (Å)
C1,0.208,2.840,0.132
C2,-0.509,1.556,-0.133
O3,-1.612,1.427,-0.586
O4,0.271,0.492,0.210
C5,-0.320,-0.783,-0.016
C6,-0.276,-1.134,-1.446
N7,-0.183,-1.494,-2.540
C8,0.498,-1.795,0.783
O9,-0.024,-3.092,0.637
H10,1.097,2.890,-0.492
H11,0.528,2.878,1.171
H12,-0.452,3.670,-0.091
H13,-1.359,-0.787,0.307
H14,1.545,-1.728,0.481
H15,0.422,-1.533,1.835
H16,0.169,-3.405,-0.251

Bonds of each atom but hydrogen, with their lengths:
C1: C2 1.494, H10 1.087, H11 1.088, H12 1.084
C2: C1 1.494, O3 1.199, O4 1.363
O3: C2 1.199
O4: C2 1.363, C5 1.423
C5: O4 1.423, C6 1.473, C8 1.527, H13 1.088
C6: C5 1.473, N7 1.155
N7: C6 1.155
C8: C5 1.527, O9 1.406, H14 1.092, H15 1.087
O9: C8 1.406, H16 0.961

Double bond: C2=O3
Triple bond: C6#N7

SMILES: CC(=O)O[C@@H](C#N)CO

atom,x (Å),y (Å),z (Å)
C1,-0.512,-1.961,0.692
C2,0.372,-2.073,-0.542
C3,1.367,-0.927,-0.656
N4,0.666,0.337,-0.831
C5,0.883,1.249,0.008
S6,0.093,2.868,-0.140
C7,-1.589,2.235,-0.082
O8,0.366,3.557,1.142
H9,-1.193,-2.806,0.765
H10,0.091,-1.934,1.600
H11,-1.110,-1.051,0.662
H12,-0.241,-2.094,-1.443
H13,0.935,-3.007,-0.514
H14,1.990,-1.071,-1.540
H15,2.020,-0.902,0.224
H16,1.565,1.206,0.864
H17,-2.253,3.089,-0.191
H18,-1.740,1.754,0.882
H19,-1.715,1.533,-0.903

Bonds of each atom but hydrogen, with their lengths:
C1: C2 1.522, H9 1.088, H10 1.090, H11 1.089
C2: C1 1.522, C3 1.522, H12 1.090, H13 1.091
C3: C2 1.522, N4 1.456, H14 1.091, H15 1.096
N4: C3 1.456, C5 1.258
C5: N4 1.258, S6 1.808, H16 1.095
S6: C5 1.808, C7 1.798, O8 1.481
C7: S6 1.798, H17 1.087, H18 1.088, H19 1.088
O8: S6 1.481

Double bonds: N4=C5, S6=O8

SMILES: CCC/N=C/[S@@](C)=O

atom,x (Å),y (Å),z (Å)
C1,2.302,-0.012,-2.121
C2,2.061,-0.294,-0.671
O3,2.886,-0.637,0.133
O4,0.761,-0.099,-0.345
C5,0.461,-0.322,1.033
N6,-0.922,-0.097,1.313
C7,-1.728,0.267,0.406
C8,-3.164,0.481,0.789
O9,-3.990,0.830,-0.009
O10,-3.433,0.256,2.076
H11,2.214,1.059,-2.294
H12,1.554,-0.511,-2.732
H13,3.298,-0.345,-2.388
H14,1.055,0.347,1.653
H15,0.709,-1.348,1.302
H16,-1.469,0.439,-0.635
H17,-2.595,-0.009,2.490

Bonds of each atom but hydrogen, with their lengths:
C1: C2 1.497, H11 1.088, H12 1.087, H13 1.084
C2: C1 1.497, O3 1.202, O4 1.354
O3: C2 1.202
O4: C2 1.354, C5 1.428
C5: O4 1.428, N6 1.429, H14 1.088, H15 1.089
N6: C5 1.429, C7 1.267
C7: N6 1.267, C8 1.502, H16 1.086
C8: C7 1.502, O9 1.200, O10 1.334
O9: C8 1.200
O10: C8 1.334, H17 0.972

Double bonds: C2=O3, N6=C7, C8=O9

SMILES: CC(=O)OC/N=C/C(=O)O

atom,x (Å),y (Å),z (Å)
F1,1.489,-1.104,-0.756
C2,0.601,-0.193,-1.213
O3,0.815,1.105,-0.776
C4,-0.346,0.389,-0.277
C5,-0.290,0.036,1.176
Cl6,-1.569,-1.156,1.524
H7,0.408,-0.337,-2.266
H8,-1.295,0.763,-0.641
H9,-0.479,0.906,1.796
H10,0.665,-0.408,1.433

Bonds of each atom but hydrogen, with their lengths:
F1: C2 1.352
C2: F1 1.352, O3 1.386, C4 1.453, H7 1.080
O3: C2 1.386, C4 1.452
C4: C2 1.453, O3 1.452, C5 1.496, H8 1.083
C5: C4 1.496, Cl6 1.783, H9 1.085, H10 1.084
Cl6: C5 1.783

SMILES: F[C@@H]1O[C@@H]1CCl

atom,x (Å),y (Å),z (Å)
O1,-0.829,0.520,-2.080
C2,-1.380,1.440,-1.136
C3,-0.771,1.275,0.248
C4,-1.050,-0.095,0.828
C5,-0.062,-0.918,1.579
C6,0.935,-1.266,0.500
B7,1.999,-0.284,-0.152
O8,3.194,-0.112,0.493
O9,1.875,0.363,-1.328
C10,-0.542,-1.382,0.230
H11,-1.035,-0.362,-1.754
H12,-2.465,1.315,-1.094
H13,-1.171,2.431,-1.532
H14,-1.201,2.030,0.911
H15,0.296,1.476,0.197
H16,-2.063,-0.189,1.212
H17,-0.233,-1.458,2.494
H18,1.383,-2.243,0.694
H19,3.231,-0.578,1.327
H20,0.991,0.327,-1.723
H21,-1.102,-2.290,0.085

Bonds of each atom but hydrogen, with their lengths:
O1: C2 1.429, H11 0.963
C2: O1 1.429, C3 1.521, H12 1.093, H13 1.087
C3: C2 1.521, C4 1.514, H14 1.093, H15 1.087
C4: C3 1.514, C5 1.489, C10 1.507, H16 1.087
C5: C4 1.489, C6 1.510, C10 1.505, H17 1.076
C6: C5 1.510, B7 1.588, C10 1.506, H18 1.092
B7: C6 1.588, O8 1.369, O9 1.348
O8: B7 1.369, H19 0.956
O9: B7 1.348, H20 0.969
C10: C4 1.507, C5 1.505, C6 1.506, H21 1.077

SMILES: OCC[C@@H]1[C@@H]2[C@H](B(O)O)[C@H]12

atom,x (Å),y (Å),z (Å)
C1,2.670,-1.066,2.592
C2,1.455,-1.355,2.133
C3,0.674,-0.475,1.209
C4,0.367,-1.088,-0.136
C5,0.894,-2.253,-0.539
C6,-0.533,-0.362,-1.028
C7,-1.100,0.825,-0.770
C8,-1.973,1.511,-1.733
C9,-2.101,2.971,-1.731
O10,-3.134,2.157,-1.184
H11,3.189,-1.728,3.269
H12,3.175,-0.154,2.301
H13,0.977,-2.279,2.439
H14,1.211,0.465,1.058
H15,-0.276,-0.212,1.685
H16,0.654,-2.658,-1.512
H17,1.578,-2.813,0.081
H18,-0.738,-0.837,-1.983
H19,-0.936,1.338,0.170
H20,-2.161,0.987,-2.663
H21,-1.537,3.544,-1.005
H22,-2.355,3.484,-2.650

Bonds of each atom but hydrogen, with their lengths:
C1: C2 1.331, H11 1.080, H12 1.082
C2: C1 1.331, C3 1.496, H13 1.084
C3: C2 1.496, C4 1.510, H14 1.093, H15 1.095
C4: C3 1.510, C5 1.341, C6 1.460
C5: C4 1.341, H16 1.081, H17 1.080
C6: C4 1.460, C7 1.341, H18 1.086
C7: C6 1.341, C8 1.470, H19 1.083
C8: C7 1.470, C9 1.466, O10 1.438, H20 1.084
C9: C8 1.466, O10 1.424, H21 1.083, H22 1.083
O10: C8 1.438, C9 1.424

Double bonds: C1=C2, C4=C5, C6=C7

SMILES: C=CCC(=C)/C=C/[C@@H]1CO1

atom,x (Å),y (Å),z (Å)
O1,3.549,1.030,0.722
C2,2.518,0.665,1.081
C3,1.291,0.302,1.453
C4,0.021,0.830,0.861
C5,-0.627,-0.145,-0.102
C6,0.095,-0.456,-1.432
C7,-1.291,-0.473,-2.118
C8,-1.839,0.343,-0.926
N9,1.283,-0.709,2.463
O10,0.196,-1.089,2.871
O11,2.374,-1.122,2.855
H12,-0.656,1.074,1.681
H13,0.251,1.762,0.339
H14,-0.874,-1.070,0.419
H15,0.684,0.402,-1.762
H16,0.708,-1.352,-1.488
H17,-1.371,-0.038,-3.111
H18,-1.708,-1.478,-2.132
H19,-1.769,1.414,-1.118
H20,-2.835,0.111,-0.555

Bonds of each atom but hydrogen, with their lengths:
O1: C2 1.151
C2: O1 1.151, C3 1.333
C3: C2 1.333, C4 1.497, N9 1.429
C4: C3 1.497, C5 1.516, H12 1.091, H13 1.093
C5: C4 1.516, C6 1.545, C8 1.545, H14 1.090
C6: C5 1.545, C7 1.547, H15 1.092, H16 1.087
C7: C6 1.547, C8 1.545, H17 1.087, H18 1.088
C8: C5 1.545, C7 1.545, H19 1.090, H20 1.088
N9: C3 1.429, O10 1.222, O11 1.231
O10: N9 1.222
O11: N9 1.231

Double bonds: O1=C2, C2=C3, N9=O10

SMILES: O=C=C(CC1CCC1)[N+](=O)[O-]

atom,x (Å),y (Å),z (Å)
C1,1.585,2.700,3.427
O2,0.894,1.465,3.461
C3,0.664,0.856,2.269
C4,-0.010,-0.363,2.330
C5,-0.282,-1.062,1.165
C6,0.105,-0.565,-0.083
C7,-0.277,-1.301,-1.328
C8,0.723,-1.252,-2.475
O9,1.914,-1.181,-2.428
O10,0.047,-1.304,-3.653
C11,-1.367,-1.370,-3.416
C12,-1.551,-0.813,-2.016
O13,-2.750,-1.303,-1.469
C14,0.778,0.650,-0.128
C15,1.062,1.364,1.035
H16,1.668,3.023,4.459
H17,2.583,2.582,3.000
H18,1.032,3.446,2.854
H19,-0.301,-0.748,3.297
H20,-0.793,-2.014,1.226
H21,-0.429,-2.363,-1.103
H22,-1.701,-2.407,-3.451
H23,-1.864,-0.796,-4.192
H24,-1.547,0.281,-2.042
H25,-2.893,-0.869,-0.625
H26,1.113,1.046,-1.077
H27,1.596,2.298,0.962

Bonds of each atom but hydrogen, with their lengths:
C1: O2 1.416, H16 1.085, H17 1.092, H18 1.091
O2: C1 1.416, C3 1.358
C3: O2 1.358, C4 1.394, C15 1.393
C4: C3 1.394, C5 1.386, H19 1.081
C5: C4 1.386, C6 1.398, H20 1.082
C6: C5 1.398, C7 1.496, C14 1.390
C7: C6 1.496, C8 1.523, C12 1.528, H21 1.096
C8: C7 1.523, O9 1.194, O10 1.359
O9: C8 1.194
O10: C8 1.359, C11 1.435
C11: O10 1.435, C12 1.518, H22 1.090, H23 1.086
C12: C7 1.528, C11 1.518, O13 1.406, H24 1.094
O13: C12 1.406, H25 0.960
C14: C6 1.390, C15 1.394, H26 1.081
C15: C3 1.393, C14 1.394, H27 1.078

Double bond: C8=O9
Aromatic bonds: C3:C4, C3:C15, C4:C5, C5:C6, C6:C14, C14:C15

SMILES: COc1ccc([C@@H]2C(=O)OC[C@H]2O)cc1